## Conformers of COc1ccc(C[C@@H](N=O)OC(F)(F)F)cc1, computed (gas phase, atoms numbered as in the SMILES, hydrogens last, ±0.1 kcal/mol)

conformer,shape,ΔE (kcal/mol)
1,C1-O2-C3-C4 0°; C5-C6-C7-C8 89°; C6-C7-C8-N9 169°; C7-C8-N9-O10 118°; C7-C8-O11-C12 145°,0.00
2,C1-O2-C3-C4 0°; C5-C6-C7-C8 -91°; C6-C7-C8-N9 169°; C7-C8-N9-O10 118°; C7-C8-O11-C12 146°,0.09
3,C1-O2-C3-C4 -1°; C5-C6-C7-C8 92°; C6-C7-C8-N9 -65°; C7-C8-N9-O10 122°; C7-C8-O11-C12 143°,0.72
4,C1-O2-C3-C4 -178°; C5-C6-C7-C8 92°; C6-C7-C8-N9 -65°; C7-C8-N9-O10 122°; C7-C8-O11-C12 144°,0.75